**Bonds broken and formed, computed (gas phase, 298.15 K, bond dissociation enthalpies in kJ/mol, machine-learned potential, ±2 kJ/mol)**

CC(C)(C)COC(=O)NCCN + [H][H] -> NCCNC=O + CC(C)(C)CO; broken C-O in CC(C)(C)COC(=O)NCCN 410.4, H-H in [H][H] 435.4; formed C-H in NCCNC=O 393.9, O-H in CC(C)(C)CO 435.0; ΔH 845.8 - 828.9 = 16.9 kJ/mol

CC(C)(C)COC(=O)NCO + CCl -> CO + CC(C)(C)COC(=O)NCCl; broken O-C in CC(C)(C)COC(=O)NCO 391.3, C-Cl in CCl 349.7; formed O-C in CO 384.1, C-Cl in CC(C)(C)COC(=O)NCCl 331.4; ΔH 741.0 - 715.5 = 25.5 kJ/mol

CC(C)(C)COC(=O)NCS(C)(=O)=O + F -> CF + CC(C)COC(=O)NCS(C)(=O)=O; broken C-C in CC(C)(C)COC(=O)NCS(C)(=O)=O 367.6, F-H in F 570.3; formed C-F in CF 461.5, C-H in CC(C)COC(=O)NCS(C)(=O)=O 406.9; ΔH 937.9 - 868.4 = 69.5 kJ/mol